# Deprotonation enthalpies, computed (gas phase, 298.15 K, ±0.5 kcal/mol)

## C#CCC1C=CCCC1

{"ion_formed": "[C-]#CCC1C=CCCC1", "atom": "C", "deprotonation_enthalpy_kcal_per_mol": 379.1}

## CC(=O)N=CS(C)=O

{"ion_formed": "[CH2-]C(=O)N=CS(C)=O", "atom": "C", "deprotonation_enthalpy_kcal_per_mol": 348.0}
{"ion_formed": "[CH2-]S(=O)C=NC(C)=O", "atom": "C", "deprotonation_enthalpy_kcal_per_mol": 358.6}

## C=CC1CCCC(C(F)(F)F)C1CO

{"ion_formed": "C=CC1CCCC(C(F)(F)F)C1C[O-]", "atom": "O", "deprotonation_enthalpy_kcal_per_mol": 365.5}

## CN(C=CP(C)C)CC(=O)O

{"ion_formed": "CN(C=CP(C)C)CC(=O)[O-]", "atom": "O", "deprotonation_enthalpy_kcal_per_mol": 335.3}
{"ion_formed": "CN(C=CP(C)C)[CH-]C(=O)O", "atom": "C", "deprotonation_enthalpy_kcal_per_mol": 355.6}

## NCC(=O)CN

{"ion_formed": "N[CH-]C(=O)CN", "atom": "C", "deprotonation_enthalpy_kcal_per_mol": 362.3}
{"ion_formed": "[NH-]CC(=O)CN", "atom": "N", "deprotonation_enthalpy_kcal_per_mol": 384.6}

## CC(=O)NCC(=O)OC(=O)CC1CO1

{"ion_formed": "CC(=O)NCC(=O)OC(=O)[CH-]C1CO1", "atom": "C", "deprotonation_enthalpy_kcal_per_mol": 338.8}
{"ion_formed": "CC(=O)N[CH-]C(=O)OC(=O)CC1CO1", "atom": "C", "deprotonation_enthalpy_kcal_per_mol": 342.7}
{"ion_formed": "CC(=O)[N-]CC(=O)OC(=O)CC1CO1", "atom": "N", "deprotonation_enthalpy_kcal_per_mol": 343.4}
{"ion_formed": "[CH2-]C(=O)NCC(=O)OC(=O)CC1CO1", "atom": "C", "deprotonation_enthalpy_kcal_per_mol": 362.2}

## CCc1cc(OC)[nH]n1

{"ion_formed": "CCc1cc(OC)[n-]n1", "atom": "N", "deprotonation_enthalpy_kcal_per_mol": 351.4}